Distorted molecules, calculated forces (kJ/mol/nm, ±9) and positions (nm). Atoms in the order of the SMILES, hydrogens last

C=C(/C=C/CC#N)c1ccncc1:

Energy above the relaxed shape: 405.7 kJ/mol

23
forces, positions
C 8 303 -3253 0.2158 -0.1182 0.1027
C 1533 -1013 -2334 0.1073 -0.0602 0.0423
C 1429 -1719 4708 0.1001 -0.0288 -0.1139
C -3018 1572 -3523 -0.0035 0.0355 -0.1582
C 1673 -1028 -1963 -0.0163 0.0645 -0.3095
C -2460 2803 3512 0.0922 0.0014 -0.4037
N 2208 -1142 -1590 0.1902 -0.0276 -0.4530
C -1956 4916 5243 -0.0111 -0.0236 0.1086
C 5678 294 -4568 -0.1218 -0.1033 0.1512
C -3615 1772 5342 -0.2197 -0.0522 0.2197
N 2182 -2125 -2989 -0.2275 0.0710 0.2909
C -2113 2968 1256 -0.1160 0.1457 0.2610
C -7736 -10343 -1115 -0.0090 0.1215 0.1793
H -582 182 2204 0.2907 -0.1438 0.0178
H -92 71 -631 0.2284 -0.1397 0.2092
H 7 430 -517 0.1836 -0.0700 -0.1682
H 2019 -414 382 -0.1057 0.0632 -0.1155
H -2198 -1089 325 -0.0923 0.0106 -0.3570
H 865 49 764 -0.0446 0.1638 -0.3485
H -917 -660 423 -0.1112 -0.1999 0.1052
H -834 423 -216 -0.2865 -0.1285 0.2580
H 653 -1791 -375 -0.1289 0.2529 0.3035
H 7268 5540 -1084 0.0650 0.1745 0.1697

Bond to hydrogen, length, relaxed length, force on H away from its neighbour:
C1–H14 0.1161 0.1081 -2028
C1–H15 0.1094 0.1080 -639
C3–H16 0.1078 0.1085 102
C4–H17 0.1142 0.1083 -1765
C5–H18 0.1046 0.1091 2011
C5–H19 0.1104 0.1092 -448
C9–H20 0.1075 0.1081 322
C10–H21 0.1084 0.1082 140
C12–H22 0.1160 0.1082 -1865
C13–H23 0.0915 0.1082 9198

CCc1cc(CCO)on1:

Energy above the relaxed shape: 30.2 kJ/mol

21
forces, positions
C -798 502 -2034 0.1623 -0.3120 0.0282
C 1818 1329 1629 0.0291 -0.2601 0.0843
C 59 -1496 144 -0.0044 -0.1230 0.0301
C -1405 -481 -880 0.0651 0.0008 0.0449
C -602 -662 41 -0.0086 0.0854 -0.0310
C 468 1807 -487 0.0018 0.2283 -0.0583
C 298 -602 -1450 -0.1270 0.3079 -0.0234
O 207 -1486 665 -0.2320 0.2838 -0.1180
O 769 -3 90 -0.1162 0.0202 -0.0853
N 68 1095 209 -0.1088 -0.1171 -0.0479
H 169 -977 479 0.1876 -0.4069 0.0673
H 244 371 183 0.2444 -0.2452 0.0470
H 31 132 1319 0.1555 -0.3231 -0.0850
H -994 -709 -393 -0.0495 -0.3274 0.0664
H -209 -26 -1153 0.0406 -0.2523 0.1971
H 840 226 528 0.1518 0.0207 0.1002
H -307 -262 838 0.0278 0.2484 -0.1657
H -511 -409 -358 0.0854 0.2710 0.0022
H 133 364 68 -0.1069 0.4133 -0.0297
H -360 -105 797 -0.1563 0.2820 0.0758
H 83 1393 -237 -0.2483 0.1858 -0.1132

Bond to hydrogen, length, relaxed length, force on H away from its neighbour:
C1–H11 0.1057 0.1088 1095
C1–H12 0.1075 0.1090 449
C1–H13 0.1139 0.1090 -1325
C2–H14 0.1050 0.1089 1265
C2–H15 0.1137 0.1091 -1167
C4–H16 0.1047 0.1075 1017
C6–H17 0.1123 0.1089 -919
C6–H18 0.1117 0.1090 -733
C7–H19 0.1075 0.1086 378
C7–H20 0.1066 0.1096 866
O8–H21 0.0995 0.0962 -1398